A distorted molecule, calculated forces (eV/Å, ±0.009) and positions (Å). Atoms in the order of the SMILES, hydrogens last

## C=C[C@@H](OC#N)C(C)(C)C

Energy above the relaxed shape: 0.528 eV

23
forces, positions
C 1.943 1.198 0.334 0.988 -2.391 -1.153
C 0.716 0.105 -0.832 1.113 -1.267 -0.429
C 0.341 -0.454 -0.065 -0.039 -0.636 0.276
O -0.144 3.212 -0.870 0.265 -0.744 1.730
C -0.130 -6.550 2.069 0.261 -1.888 2.187
N 0.074 3.481 -1.013 0.242 -3.027 2.568
C 1.733 0.435 -1.152 -0.336 0.827 -0.008
C -1.160 -0.576 2.215 -0.665 0.952 -1.538
C -0.932 -2.154 1.307 -1.502 1.284 0.805
C -3.195 0.872 0.259 0.937 1.693 0.312
H -0.232 0.064 0.165 1.854 -2.794 -1.676
H -1.642 -0.835 -0.102 0.102 -2.921 -1.226
H -0.866 -0.286 0.138 2.106 -0.772 -0.394
H -0.254 -0.020 0.112 -0.918 -1.250 0.096
H 0.170 0.197 -0.365 -1.518 0.285 -1.713
H -0.190 0.563 -0.116 -0.950 1.961 -1.758
H 1.118 -0.473 -0.890 0.154 0.676 -2.129
H 0.679 0.437 0.260 -2.388 0.629 0.589
H -0.236 1.656 -0.351 -1.809 2.253 0.568
H -0.151 0.142 -0.795 -1.298 1.208 1.898
H 0.519 -0.110 0.433 1.179 1.580 1.350
H 0.389 -0.451 0.115 0.604 2.741 0.160
H 1.452 -0.453 -0.857 1.715 1.505 -0.353

Bond to hydrogen, length, relaxed length, force on H away from its neighbour:
C1–H11 1.089 1.079 -0.287
C1–H12 1.035 1.082 1.840
C2–H13 1.110 1.084 -0.898
C3–H14 1.087 1.092 0.198
C8–H15 1.097 1.090 -0.194
C8–H16 1.071 1.091 0.605
C8–H17 1.047 1.090 1.502
C9–H18 1.123 1.090 -0.841
C9–H19 1.044 1.090 1.687
C9–H20 1.114 1.088 -0.817
C10–H21 1.072 1.089 0.548
C10–H22 1.110 1.089 -0.558
C10–H23 1.041 1.090 1.715